## Conformers, computed (gas phase, atoms numbered as in the SMILES, hydrogens last, ±0.4 kJ/mol)

### Clc1ccc(C/C=C/c2ccncc2)cc1

{"conformer": "1", "shape": "C4-C5-C6-C7 -90°; C5-C6-C7-C8 3°; C7-C8-C9-C10 -163°", "relative_energy_kj_per_mol": 0.00}
{"conformer": "2", "shape": "C4-C5-C6-C7 130°; C5-C6-C7-C8 120°; C7-C8-C9-C10 -167°", "relative_energy_kj_per_mol": 0.44}
{"conformer": "3", "shape": "C4-C5-C6-C7 120°; C5-C6-C7-C8 119°; C7-C8-C9-C10 -2°", "relative_energy_kj_per_mol": 0.46}
{"conformer": "4", "shape": "C4-C5-C6-C7 115°; C5-C6-C7-C8 119°; C7-C8-C9-C10 14°", "relative_energy_kj_per_mol": 0.48}
{"conformer": "5", "shape": "C4-C5-C6-C7 -97°; C5-C6-C7-C8 -123°; C7-C8-C9-C10 165°", "relative_energy_kj_per_mol": 1.21}

### Clc1ccc(C/C=C\c2ccncc2)cc1

{"conformer": "1", "shape": "C4-C5-C6-C7 151°; C5-C6-C7-C8 107°; C7-C8-C9-C10 -36°", "relative_energy_kj_per_mol": 0.00}
{"conformer": "2", "shape": "C4-C5-C6-C7 -64°; C5-C6-C7-C8 129°; C7-C8-C9-C10 43°", "relative_energy_kj_per_mol": 1.79}
{"conformer": "3", "shape": "C4-C5-C6-C7 109°; C5-C6-C7-C8 131°; C7-C8-C9-C10 41°", "relative_energy_kj_per_mol": 1.82}

### FC(F)(F)/C=C/CC(F)(F)F

{"conformer": "1", "shape": "F1-C2-C5-C6 1°; C5-C6-C7-C8 123°; C6-C7-C8-F9 -61°", "relative_energy_kj_per_mol": 0.00}
{"conformer": "2", "shape": "F1-C2-C5-C6 -1°; C5-C6-C7-C8 -1°; C6-C7-C8-F9 180°", "relative_energy_kj_per_mol": 4.10}

### FC(F)(F)/C=C\CC(F)(F)F

{"conformer": "1", "shape": "F1-C2-C5-C6 56°; C5-C6-C7-C8 130°; C6-C7-C8-F9 59°", "relative_energy_kj_per_mol": 0.00}
{"conformer": "2", "shape": "F1-C2-C5-C6 138°; C5-C6-C7-C8 -125°; C6-C7-C8-F9 -177°", "relative_energy_kj_per_mol": 2.52}
{"conformer": "3", "shape": "F1-C2-C5-C6 -8°; C5-C6-C7-C8 127°; C6-C7-C8-F9 -63°", "relative_energy_kj_per_mol": 2.62}

### FC(F)(F)C/C=C\C1CC1

{"conformer": "1", "shape": "F1-C2-C5-C6 -178°; C2-C5-C6-C7 -122°; C6-C7-C8-C9 129°", "relative_energy_kj_per_mol": 0.00}
{"conformer": "2", "shape": "F1-C2-C5-C6 58°; C2-C5-C6-C7 106°; C6-C7-C8-C9 135°", "relative_energy_kj_per_mol": 1.14}
{"conformer": "3", "shape": "F1-C2-C5-C6 175°; C2-C5-C6-C7 116°; C6-C7-C8-C9 37°", "relative_energy_kj_per_mol": 8.95}
{"conformer": "4", "shape": "F1-C2-C5-C6 -61°; C2-C5-C6-C7 -1°; C6-C7-C8-C9 -144°", "relative_energy_kj_per_mol": 12.93}

### FC(F)(F)C/C=C/Cl

{"conformer": "1", "shape": "F1-C2-C5-C6 -63°; C2-C5-C6-C7 120°", "relative_energy_kj_per_mol": 0.00}
{"conformer": "2", "shape": "F1-C2-C5-C6 -60°; C2-C5-C6-C7 -1°", "relative_energy_kj_per_mol": 6.35}